Geometry and vibrations of CC(=O)N/C(CO[C@@H]1CCOC[C@@]1(N)NO)=N/O, C9H18N4O5, calculated (isolated molecules, Å, at the energy minimum):

36
CC(=O)N/C(CO[C@@H]1CCOC[C@@]1(N)NO)=N/O C9H18N4O5
C -1.354 4.293 -0.493
C -1.304 2.807 -0.239
O -1.401 1.984 -1.125
N -1.181 2.480 1.092
C -1.063 1.198 1.646
C -1.804 0.017 1.056
O -0.957 -1.062 0.750
C -0.081 -0.834 -0.353
C -0.721 -1.175 -1.684
C 0.323 -1.039 -2.781
O 1.440 -1.876 -2.542
C 2.076 -1.546 -1.332
C 1.159 -1.688 -0.113
N 0.773 -3.069 0.060
N 1.843 -1.068 1.034
O 2.887 -1.966 1.464
N -0.399 1.176 2.741
O -0.418 -0.095 3.328
H -1.160 4.470 -1.545
H -0.627 4.832 0.113
H -2.347 4.667 -0.248
H -0.925 3.221 1.724
H -2.376 0.343 0.190
H -2.483 -0.347 1.827
H 0.237 0.213 -0.357
H -1.087 -2.200 -1.650
H -1.548 -0.493 -1.881
H 0.652 0.007 -2.853
H -0.081 -1.338 -3.745
H 2.926 -2.218 -1.228
H 2.441 -0.512 -1.360
H 0.084 -3.139 0.798
H 1.584 -3.606 0.340
H 1.182 -1.086 1.808
H 3.669 -1.414 1.400
H 0.044 0.063 4.155

Vibrational wavenumbers, cm⁻¹: 22, 30, 41, 54, 67, 101, 113, 121, 150, 168, 201, 219, 260, 297, 306, 317, 324, 334, 354, 356, 373, 377, 390, 401, 426, 460, 488, 533, 556, 590, 601, 621, 645, 658, 724, 787, 860, 867, 889, 906, 925, 947, 965, 986, 1001, 1025, 1036, 1043, 1056, 1062, 1069, 1082, 1132, 1154, 1174, 1180, 1233, 1250, 1257, 1290, 1301, 1320, 1335, 1340, 1360, 1373, 1383, 1386, 1403, 1406, 1416, 1429, 1443, 1475, 1476, 1485, 1496, 1499, 1510, 1520, 1529, 1659, 1703, 1768, 2977, 2991, 3034, 3054, 3065, 3071, 3110, 3114, 3125, 3128, 3129, 3175, 3461, 3502, 3591, 3611, 3839, 3841
Zero-point energy: 787.7 kJ/mol
Entropy at 298.15 K (vibrations below 60 cm^-1 counted as 60): 585.7 J/(mol K)
Rotational constants (GHz): 0.554, 0.325, 0.247